Tautomeric equilibria (computed, gas phase, 298.15 K, ±1.2 to 3 kJ/mol)

tautomer A: tautomer B | ΔH (A to B) (kJ/mol) | ΔG (A to B) (kJ/mol) | B at equilibrium (%)
C=C(O)OC(Br)Cc1ccc(C(F)(F)F)cc1: CC(=O)OC(Br)Cc1ccc(C(F)(F)F)cc1 | -108 | -111 | >99
N=c1nc[nH][nH]1: Nc1nc[nH]n1 | -100 | -101 | >99
N=c1[nH]cn[nH]1: Nc1nc[nH]n1 | -56 | -52 | >99
Nc1nnc[nH]1: Nc1nc[nH]n1 | -32 | -31 | >99
Nc1ncn[nH]1: Nc1nc[nH]n1 | -4 | -3 | 77